**Conformers, computed (isolated molecules, atoms numbered as in the SMILES, hydrogens last, machine-learned potential, ±0.4 kJ/mol)**

COC[C@@H](N)CP(C)C:

conformer,shape,relative energy (kJ/mol)
1,C1-O2-C3-C4 -175°; O2-C3-C4-N5 63°; C3-C4-N5-H16 -179°; C3-C4-C6-P7 175°; C4-C6-P7-C8 -80°,0.00
2,C1-O2-C3-C4 -178°; O2-C3-C4-N5 61°; C3-C4-N5-H16 -166°; C3-C4-C6-P7 -176°; C4-C6-P7-C8 -163°,3.08
3,C1-O2-C3-C4 -178°; O2-C3-C4-N5 63°; C3-C4-N5-H16 -173°; C3-C4-C6-P7 69°; C4-C6-P7-C8 177°,3.23
4,C1-O2-C3-C4 179°; O2-C3-C4-N5 174°; C3-C4-N5-H16 170°; C3-C4-C6-P7 173°; C4-C6-P7-C8 -80°,3.73
5,C1-O2-C3-C4 -178°; O2-C3-C4-N5 61°; C3-C4-N5-H16 67°; C3-C4-C6-P7 -62°; C4-C6-P7-C8 -163°,5.50

COC[C@@H](N)C[S@@](C)=O:

conformer,shape,relative energy (kJ/mol)
1,C1-O2-C3-C4 177°; O2-C3-C4-N5 -180°; C3-C4-N5-H16 68°; C3-C4-C6-S7 -50°; C4-C6-S7-C8 -168°; hydrogen bond N5-H···O9 2.18 Å,0.00
2,C1-O2-C3-C4 177°; O2-C3-C4-N5 -62°; C3-C4-N5-H16 46°; C3-C4-C6-S7 167°; C4-C6-S7-C8 -170°,1.81
3,C1-O2-C3-C4 -178°; O2-C3-C4-N5 176°; C3-C4-N5-H16 -177°; C3-C4-C6-S7 163°; C4-C6-S7-C8 -75°; hydrogen bond N5-H···O9 2.21 Å,1.89
4,C1-O2-C3-C4 174°; O2-C3-C4-N5 -66°; C3-C4-N5-H16 174°; C3-C4-C6-S7 167°; C4-C6-S7-C8 -71°; hydrogen bond N5-H···O9 2.15 Å,2.50
5,C1-O2-C3-C4 -175°; O2-C3-C4-N5 61°; C3-C4-N5-H16 53°; C3-C4-C6-S7 -79°; C4-C6-S7-C8 -90°; hydrogen bond N5-H···O9 2.25 Å,4.73

COC[C@@H](N)C[Si](C)(C)C:

conformer,shape,relative energy (kJ/mol)
1,C1-O2-C3-C4 -179°; O2-C3-C4-N5 57°; C3-C4-N5-H17 67°; C3-C4-C6-Si7 179°; C4-C6-Si7-C8 -39°,0.00
2,C1-O2-C3-C4 176°; O2-C3-C4-N5 -61°; C3-C4-N5-H17 58°; C3-C4-C6-Si7 179°; C4-C6-Si7-C8 -39°,4.14
3,C1-O2-C3-C4 74°; O2-C3-C4-N5 53°; C3-C4-N5-H17 69°; C3-C4-C6-Si7 179°; C4-C6-Si7-C8 -41°,4.73
4,C1-O2-C3-C4 176°; O2-C3-C4-N5 -70°; C3-C4-N5-H17 177°; C3-C4-C6-Si7 59°; C4-C6-Si7-C8 162°,6.54
5,C1-O2-C3-C4 -179°; O2-C3-C4-N5 55°; C3-C4-N5-H17 69°; C3-C4-C6-Si7 64°; C4-C6-Si7-C8 38°,6.77

COC[C@@H](N)Cc1ccc(C#N)cc1:

conformer,shape,relative energy (kJ/mol)
1,C1-O2-C3-C4 177°; O2-C3-C4-N5 -67°; C3-C4-N5-H21 59°; C3-C4-C6-C7 58°; C4-C6-C7-C8 79°,0.00
2,C1-O2-C3-C4 -179°; O2-C3-C4-N5 -179°; C3-C4-N5-H21 55°; C3-C4-C6-C7 -61°; C4-C6-C7-C8 -87°,0.46
3,C1-O2-C3-C4 179°; O2-C3-C4-N5 175°; C3-C4-N5-H21 -66°; C3-C4-C6-C7 175°; C4-C6-C7-C8 100°,2.20
4,C1-O2-C3-C4 -175°; O2-C3-C4-N5 61°; C3-C4-N5-H21 59°; C3-C4-C6-C7 -65°; C4-C6-C7-C8 95°,3.27